## Enthalpies of isomers (computed, isolated molecules, 298.15 K)

### C4H8N2O4 (±1.9 kJ/mol)

| isomer | relative enthalpy (kJ/mol) |
| --- | --- |
| NCCC(=O)OC[N+](=O)[O-] | 24 |
| O=C(C[N+](=O)[O-])NCCO | 19 |
| O=C(CCO)NC[N+](=O)[O-] | 0 |

### C11H11ClN4O (±1.1 kJ/mol)

| isomer | relative enthalpy (kJ/mol) |
| --- | --- |
| C[C@@H](/N=C\c1c[nH]nn1)Oc1cccc(Cl)c1 | 20 |
| C[C@@H](/N=C/c1c[nH]nn1)Oc1cccc(Cl)c1 | 0 |

### C10H13N3O4S (±3 kJ/mol)

| isomer | relative enthalpy (kJ/mol) |
| --- | --- |
| CC(=O)Nc1cccc(S(=O)(=O)NCC(N)=O)c1 | 20 |
| CC(=O)NCNS(=O)(=O)c1cccc(C(N)=O)c1 | 0 |
| C[S@@](=O)[C@H](N)C(=O)NCc1ccc([N+](=O)[O-])cc1 | 365 |
| COC(=O)[C@@H]1CC[C@H](Sc2cc(C(=O)O)n[nH]2)N1 | 78 |